Enthalpies of isomers (calculated, isolated molecules, 298.15 K, ±0.2 kcal/mol)

C3H6FNO2Si

| isomer | relative enthalpy (kcal/mol) |
| --- | --- |
| O=C(C[SiH3])O/N=C\F | 0.0 |
| O=C(C[SiH3])O/N=C/F | 1.5 |

C10H10FNO

| isomer | relative enthalpy (kcal/mol) |
| --- | --- |
| COc1ccc(/N=C/C=C/F)cc1 | 0.0 |
| COc1ccc(/N=C/C=C\F)cc1 | 0.0 |
| COc1ccc(/N=C\C=C/F)cc1 | 3.0 |
| COc1ccc(/N=C\C=C\F)cc1 | 3.1 |

C13H19N5O3S2

| isomer | relative enthalpy (kcal/mol) |
| --- | --- |
| N[C@H](NC(=O)c1cncnn1)S[C@@H]1CCC[C@H]2CSCO[C@@H]2O1 | 0.0 |
| N[C@H](NC(=O)c1cncnn1)S[C@H]1CCC[C@@H]2CSCO[C@@H]2O1 | 0.4 |
| N[C@H](NC(=O)c1cncnn1)S[C@@H]1CCC[C@H]2CSCO[C@H]2O1 | 2.2 |
| N[C@H](NC(=O)c1cncnn1)S[C@H]1CCC[C@H]2CSCO[C@H]2O1 | 2.2 |